## Effects of one substituent (computed, gas phase, 298.15 K, ±3 kJ/mol)

### Bond dissociation enthalpy

| substituent | molecule | product | bond dissociation enthalpy (kJ/mol) |
| --- | --- | --- | --- |
| dimethylamino | CN(C)CC(N)Cc1ccccc1 | CN(C)C[C](N)Cc1ccccc1 + [H] | 372.3 |
| mercapto | NC(CS)Cc1ccccc1 | N[C](CS)Cc1ccccc1 + [H] | 376.8 |
| isopropyl | CC(C)CC(N)Cc1ccccc1 | CC(C)C[C](N)Cc1ccccc1 + [H] | 378.8 |
| methoxycarbonyl | COC(=O)CC(N)Cc1ccccc1 | COC(=O)C[C](N)Cc1ccccc1 + [H] | 382.7 |
| cyano | N#CCC(N)Cc1ccccc1 | N#CC[C](N)Cc1ccccc1 + [H] | 384.2 |

| substituent | molecule | product | bond dissociation enthalpy (kJ/mol) |
| --- | --- | --- | --- |
| ethyl | CCc1cc2cccc(Cc3ccccc3)c2[nH]1 | CCc1cc2[c]ccc(Cc3ccccc3)c2[nH]1 + [H] | 473.1 |
| methoxy | COc1cc2cccc(Cc3ccccc3)c2[nH]1 | COc1cc2[c]ccc(Cc3ccccc3)c2[nH]1 + [H] | 473.5 |
| vinyl | C=Cc1cc2cccc(Cc3ccccc3)c2[nH]1 | C=Cc1cc2[c]ccc(Cc3ccccc3)c2[nH]1 + [H] | 473.8 |
| chloro | Clc1cc2cccc(Cc3ccccc3)c2[nH]1 | Clc1cc2[c]ccc(Cc3ccccc3)c2[nH]1 + [H] | 474.7 |
| formyl | O=Cc1cc2cccc(Cc3ccccc3)c2[nH]1 | O=Cc1cc2[c]ccc(Cc3ccccc3)c2[nH]1 + [H] | 474.9 |

### Hydrolysis of the C(=O)-O bond with O

| substituent | molecule | product | reaction enthalpy (kJ/mol) |
| --- | --- | --- | --- |
| dimethylamino | CN(C)CC(=O)Oc1ccccc1 | CN(C)CC(=O)O + Oc1ccccc1 | -12.4 |
| methoxymethyl | COCCC(=O)Oc1ccccc1 | COCCC(=O)O + Oc1ccccc1 | -7.6 |
| tert-butyl | CC(C)(C)CC(=O)Oc1ccccc1 | CC(C)(C)CC(=O)O + Oc1ccccc1 | -7.1 |
| carboxymethyl | O=C(O)CCC(=O)Oc1ccccc1 | O=C(O)CCC(=O)O + Oc1ccccc1 | -6.7 |
| dimethylphosphino | CP(C)CC(=O)Oc1ccccc1 | CP(C)CC(=O)O + Oc1ccccc1 | -5.7 |